**Bond strengths (computed, isolated molecules, 298.15 K, from a machine-learned potential, ±0.6 kcal/mol)**

N#Cc1ccc2ccc(O)cc2n1:

bond	radicals formed	bond dissociation enthalpy (kcal/mol)
C-C	[C]#N + Oc1ccc2cc[c]nc2c1	125.2
C-H	N#Cc1ccc2ccc(O)[c]c2n1 + hydrogen atom, [H]	116.4
C-H	N#Cc1[c]cc2ccc(O)cc2n1 + hydrogen atom, [H]	115.0
C-H	N#Cc1ccc2c[c]c(O)cc2n1 + hydrogen atom, [H]	114.7
C-H	N#Cc1ccc2[c]cc(O)cc2n1 + hydrogen atom, [H]	113.5
C-H	N#Cc1c[c]c2ccc(O)cc2n1 + hydrogen atom, [H]	113.1
C-O	N#Cc1ccc2cc[c]cc2n1 + hydroxyl radical, [OH]	112.9
O-H	N#Cc1ccc2ccc([O])cc2n1 + hydrogen atom, [H]	89.5

N#Cc1ccc2ccc(O)nc2c1:

bond	radicals formed	bond dissociation enthalpy (kcal/mol)
C-C	[C]#N + Oc1ccc2cc[c]cc2n1	133.3
C-H	N#Cc1[c]c2nc(O)ccc2cc1 + hydrogen atom, [H]	116.7
C-O	N#Cc1ccc2cc[c]nc2c1 + hydroxyl radical, [OH]	115.7
C-H	N#Cc1[c]cc2ccc(O)nc2c1 + hydrogen atom, [H]	115.2
C-H	N#Cc1ccc2c[c]c(O)nc2c1 + hydrogen atom, [H]	115.0
C-H	N#Cc1c[c]c2ccc(O)nc2c1 + hydrogen atom, [H]	113.5
C-H	N#Cc1ccc2[c]cc(O)nc2c1 + hydrogen atom, [H]	113.4
O-H	N#Cc1ccc2ccc([O])nc2c1 + hydrogen atom, [H]	99.4

N#Cc1ccc2ccc(S)cc2n1:

bond	radicals formed	bond dissociation enthalpy (kcal/mol)
C-C	[C]#N + Sc1ccc2cc[c]nc2c1	124.9
C-H	N#Cc1ccc2ccc(S)[c]c2n1 + hydrogen atom, [H]	115.5
C-H	N#Cc1[c]cc2ccc(S)cc2n1 + hydrogen atom, [H]	115.0
C-H	N#Cc1ccc2c[c]c(S)cc2n1 + hydrogen atom, [H]	113.6
C-H	N#Cc1ccc2[c]cc(S)cc2n1 + hydrogen atom, [H]	113.4
C-H	N#Cc1c[c]c2ccc(S)cc2n1 + hydrogen atom, [H]	113.2
C-S	N#Cc1ccc2cc[c]cc2n1 + sulfanyl radical, [SH]	88.3
S-H	N#Cc1ccc2ccc([S])cc2n1 + hydrogen atom, [H]	82.0